## Computed dissociation curves of CP(C)CC=S and methyl formate (COC=O), P···O (gas phase, molecules kept rigid in the shapes that they have in contact, zero with the same shapes far apart, ±0.1 kcal/mol)

distance (Å)	energy (kcal/mol)
3.14	-2.8
3.34	-3.9
3.54	-4.2
3.74	-4.0
3.94	-3.7
4.24	-3.0
4.54	-2.3
5.04	-1.5
5.54	-0.9
6.54	-0.4
7.54	-0.2
9.54	-0.1